## Geometry, computed (isolated molecules, Å, at the energy minimum)

### C=C(C)CC(=O)/N=C/C#N, C7H8N2O

18
C7H8N2O
C 0.793 1.149 0.671
C -0.212 -1.856 -0.473
H 2.408 0.090 -0.182
H 1.535 -0.239 -2.599
C 1.435 -0.150 0.243
H -0.861 -2.316 -1.204
H -0.186 -2.290 0.517
H -1.752 1.187 0.477
C 0.544 -0.803 -0.790
C -1.353 1.046 1.480
O 1.013 2.223 0.173
H -0.169 -0.667 -2.809
H 0.297 0.887 -2.092
C 0.543 -0.175 -2.150
C -2.327 0.911 2.537
N -0.114 1.000 1.749
H 1.556 -0.800 1.107
N -3.149 0.803 3.344

Rotational constants (GHz): 2.122, 0.805, 0.666

### C=C(C)CC(=O)/N=C\C#N, C7H8N2O

18
C7H8N2O
H -0.367 -3.298 -0.867
C -1.573 -1.774 0.066
C 1.419 0.345 0.351
H 1.834 0.995 1.120
C 0.154 0.948 -1.689
H 2.195 0.068 -0.360
H -1.133 1.054 1.262
C -0.722 1.728 0.509
C 0.919 -0.900 1.046
H -0.239 2.548 1.042
H -0.677 1.413 -2.201
C 0.270 1.019 -0.362
H -1.544 2.127 -0.080
H 0.891 0.434 -2.292
O 0.664 -0.989 2.219
N -2.595 -1.275 0.284
N 0.818 -2.025 0.187
C -0.311 -2.419 -0.236

Rotational constants (GHz): 1.597, 1.272, 1.035